# Calculated bond dissociation enthalpy by substituent (gas phase, 298.15 K, ±0.5 kcal/mol)

substituent	molecule	product	bond dissociation enthalpy (kcal/mol)
dimethylamino	COC1CCN(N(C)C)CC1	COC1[CH]CN(N(C)C)CC1 + [H]	100.6
bromo	COC1CCN(Br)CC1	COC1[CH]CN(Br)CC1 + [H]	100.7
mercapto	COC1CCN(S)CC1	COC1[CH]CN(S)CC1 + [H]	100.8
acetamido	COC1CCN(NC(C)=O)CC1	COC1[CH]CN(NC(C)=O)CC1 + [H]	100.9
hydroxymethyl	COC1CCN(CO)CC1	COC1[CH]CN(CO)CC1 + [H]	100.9
methoxy	COC1CCN(OC)CC1	COC1[CH]CN(OC)CC1 + [H]	101.0
methyl	COC1CCN(C)CC1	COC1[CH]CN(C)CC1 + [H]	101.1
methoxycarbonyl	COC(=O)N1CCC(OC)CC1	COC(=O)N1C[CH]C(OC)CC1 + [H]	101.1